Isomers, computed (gas phase, 298.15 K):

**C15H14F3N3O2S (±1.4 kJ/mol)**

{"isomer": "CC(=O)c1c(OC(F)(F)F)nsc1/C=C\\[C@H]1CCc2c[nH]nc2C1", "relative_enthalpy_kj_per_mol": 6}
{"isomer": "CC(=O)c1c(OC(F)(F)F)nsc1/C=C/[C@H]1CCc2c[nH]nc2C1", "relative_enthalpy_kj_per_mol": 0}

**C19H31NOS2 (±4 kJ/mol)**

{"isomer": "C#C[C@H]1CCCC[C@H](C[C@H]2SCCN2[C@H](O)[C@@H]2CCCSC2)C1", "relative_enthalpy_kj_per_mol": 135}
{"isomer": "CN([C@H]1[C@H]2CCCC[C@H]2C[C@@H]2CCO[C@@H]21)[C@@H]1CC[C@H]2CSS[C@H]21", "relative_enthalpy_kj_per_mol": 0}

**C7H10N2O3 (±2 kJ/mol)**

{"isomer": "CC(=O)NC1=CCC[C@H]1[N+](=O)[O-]", "relative_enthalpy_kj_per_mol": 272}
{"isomer": "CC(=O)Oc1cc(CCO)[nH]n1", "relative_enthalpy_kj_per_mol": 80}
{"isomer": "COC(=O)CC(=O)NCCC#N", "relative_enthalpy_kj_per_mol": 0}

**C15H25N5O4 (±4 kJ/mol)**

{"isomer": "CNCN(c1nc(C(C)(C)C)cc(OC)c1[N+](=O)[O-])[C@H](N)C(C)=O", "relative_enthalpy_kj_per_mol": 128}
{"isomer": "CC(=O)[C@]12CCCCOC[C@H]1OC[C@H](OCc1nnn[nH]1)[C@@H]2CN", "relative_enthalpy_kj_per_mol": 45}
{"isomer": "CNC(=O)c1c(C(C)=O)cc(COC(C)C)c(N(N)CO)c1NN", "relative_enthalpy_kj_per_mol": 0}